Conformers (computed, gas phase, atoms numbered as in the SMILES, hydrogens last, ±0.4 kJ/mol)

**C[S@](=O)[C@@H](Br)CC[Si](C)(C)C**

conformer: shape | energy above the lowest (kJ/mol)
- 1: C1-S2-C4-Br5 -71°; S2-C4-C6-C7 162°; C4-C6-C7-Si8 -180°; C6-C7-Si8-C9 -61° | 0.00
- 2: C1-S2-C4-Br5 54°; S2-C4-C6-C7 65°; C4-C6-C7-Si8 178°; C6-C7-Si8-C9 -58° | 4.36
- 3: C1-S2-C4-Br5 56°; S2-C4-C6-C7 171°; C4-C6-C7-Si8 -179°; C6-C7-Si8-C9 57° | 4.82
- 4: C1-S2-C4-Br5 -79°; S2-C4-C6-C7 64°; C4-C6-C7-Si8 -177°; C6-C7-Si8-C9 59° | 7.35

**C[S@](=O)[C@@H](Br)CCc1ccccc1**

- 1: C1-S2-C4-Br5 56°; S2-C4-C6-C7 172°; C4-C6-C7-C8 -56°; C6-C7-C8-C9 -73° | 0.00
- 2: C1-S2-C4-Br5 -76°; S2-C4-C6-C7 66°; C4-C6-C7-C8 62°; C6-C7-C8-C9 73° | 1.95
- 3: C1-S2-C4-Br5 55°; S2-C4-C6-C7 63°; C4-C6-C7-C8 56°; C6-C7-C8-C9 -111° | 2.61
- 4: C1-S2-C4-Br5 -70°; S2-C4-C6-C7 148°; C4-C6-C7-C8 63°; C6-C7-C8-C9 -106° | 6.47
- 5: C1-S2-C4-Br5 -77°; S2-C4-C6-C7 63°; C4-C6-C7-C8 177°; C6-C7-C8-C9 -86° | 8.44

**C[S@](=O)CC[C@H](Br)B(O)O**

- 1: C1-S2-C4-C5 167°; S2-C4-C5-C6 -131°; C4-C5-C6-Br7 -180°; C5-C6-B8-O9 -167°; C6-B8-O9-H19 -178°; hydrogen bond O10-H···O3 1.79 Å | 0.00
- 2: C1-S2-C4-C5 176°; S2-C4-C5-C6 -173°; C4-C5-C6-Br7 -61°; C5-C6-B8-O9 -54°; C6-B8-O9-H19 -180° | 6.90
- 3: C1-S2-C4-C5 174°; S2-C4-C5-C6 178°; C4-C5-C6-Br7 67°; C5-C6-B8-O9 136°; C6-B8-O9-H19 -3° | 7.47